# Electron affinities of radicals (computed, isolated molecules, 298.15 K, from a machine-learned potential, ±0.5 kcal/mol)

radical,anion,electron affinity (kcal/mol)
COC1C[CH]C(=O)O1,COC1C[CH-]C(=O)O1,42.7